**Isomers, computed (isolated molecules, 298.15 K, from a machine-learned potential, ±0.3 kcal/mol)**

**C14H14O3**

isomer: relative enthalpy (kcal/mol)
CC#C[C@H](O)/C=C/C(=O)c1ccc(OC)cc1: 0.0
CC#C[C@H](O)/C=C\C(=O)c1ccc(OC)cc1: 0.0

**C7H15NO**

CC/C(CC(C)C)=N\O: 34.7
CC(C)(C)CC(=O)CN: 3.9
CC(C)C(=N)CCCO: 12.2
COCC(=N)C(C)(C)C: 22.6
CC(C)CC(=O)N(C)C: 0.0
C/C(CC(C)(C)C)=N\O: 32.7